Calculated positions (Å) and forces (eV/Å, ±0.009), distorted molecules. Atoms in the order of the SMILES, hydrogens last

N#C[C@](O)(Cc1ccc([N+](=O)[O-])cc1)C(N)=O

Energy above the relaxed shape: 11.132 eV

atom x y z Fx Fy Fz
N1 2.454 2.608 -0.203 -9.626 -0.916 -2.391
C2 1.198 2.499 -0.508 7.604 0.618 1.818
C3 -0.370 2.223 -0.737 4.332 3.821 -4.338
O4 -0.940 3.521 -1.008 29.572 1.944 23.925
C5 -0.832 1.656 0.429 -6.432 -5.450 1.032
C6 -0.451 0.209 0.635 3.182 -1.966 1.911
C7 -1.069 -0.974 0.103 2.420 3.663 3.216
C8 -0.636 -2.203 0.510 0.962 -0.538 -2.048
C9 0.622 -2.329 1.184 -8.371 -2.125 -4.538
N10 0.987 -3.578 1.386 3.556 -10.863 2.593
O11 2.014 -3.936 2.132 -2.369 2.775 -1.874
O12 0.337 -4.650 0.914 1.006 4.400 0.536
C13 0.990 -1.250 1.748 12.420 -8.471 7.172
C14 0.775 -0.095 1.546 -6.673 15.642 -4.680
C15 -0.584 1.320 -2.112 -0.969 5.403 5.098
N16 0.406 0.618 -2.429 3.849 -5.916 -3.181
O17 -1.583 1.687 -2.632 -2.216 -0.966 -2.161
H18 -1.482 3.461 -1.444 -28.789 -3.534 -23.412
H19 -2.014 1.531 0.223 2.001 0.374 0.181
H20 -0.911 2.142 1.326 0.877 1.808 1.989
H21 -1.975 -0.804 -0.309 -2.668 -0.049 -1.845
H22 -1.188 -2.939 -0.043 0.304 -1.173 0.716
H23 2.096 -1.520 2.282 -2.844 0.882 -0.589
H24 1.249 0.870 1.887 -0.152 -1.729 0.034
H25 1.259 0.400 -1.883 -1.315 0.821 -0.092
H26 0.237 -0.132 -3.159 0.337 1.548 0.932

O=C1OC[C@H](CCl)[C@H]1Oc1ccccc1

Energy above the relaxed shape: 1.906 eV

atom x y z Fx Fy Fz
O1 0.979 2.696 -0.348 -1.761 -1.032 -1.277
C2 0.061 2.135 -0.927 0.272 0.702 0.964
O3 -0.760 2.760 -1.850 0.554 -1.715 0.703
C4 -1.734 1.740 -2.369 1.257 0.496 3.035
C5 -1.125 0.367 -2.021 0.472 0.989 -0.957
C6 -2.091 -0.761 -1.998 -0.273 -1.275 -0.762
Cl7 -3.402 -0.500 -0.808 0.035 -0.180 -0.216
C8 -0.433 0.636 -0.701 2.886 1.195 -3.338
O9 0.718 -0.230 -0.659 -1.190 -0.131 3.952
C10 1.030 -0.549 0.793 0.171 1.833 -3.380
C11 1.714 -1.761 0.919 -1.150 0.451 -2.003
C12 2.169 -2.091 2.133 1.227 -3.169 2.448
C13 1.922 -1.284 3.251 2.443 -3.382 0.233
C14 1.379 -0.102 2.983 -2.007 4.139 3.982
C15 0.876 0.419 1.810 3.098 -8.389 -1.124
H16 -2.637 1.930 -1.786 -0.153 -0.180 -0.508
H17 -1.781 1.995 -3.364 -0.590 0.123 -2.224
H18 -0.341 0.108 -2.786 -0.590 0.299 0.762
H19 -2.521 -0.949 -3.007 -0.034 0.329 0.809
H20 -1.561 -1.690 -1.736 -0.301 0.392 0.176
H21 -1.116 0.622 0.087 -0.765 -0.422 1.628
H22 1.774 -2.433 0.051 0.117 0.555 0.461
H23 2.657 -3.113 2.324 -0.677 1.660 -0.535
H24 2.329 -1.723 4.230 -1.020 1.445 -1.330
H25 1.176 0.541 3.883 0.414 -0.428 -0.842
H26 0.497 1.289 1.710 -2.438 5.696 -0.657